Relaxed molecules: calculated positions (Å); atoms in the order of the SMILES, hydrogens last

CN(/C=C/[S@@](C)=O)CB(O)O

atom x y z
C1 -2.036 -0.994 1.601
N2 -0.794 -0.863 0.869
C3 -0.048 0.252 1.019
C4 0.951 0.691 0.213
S5 1.685 2.223 0.623
C6 3.391 1.746 0.323
O7 1.362 3.205 -0.444
C8 -0.686 -1.655 -0.348
B9 -1.392 -1.014 -1.625
O10 -1.556 0.321 -1.814
O11 -1.858 -1.877 -2.566
H12 -1.991 -0.392 2.505
H13 -2.191 -2.034 1.880
H14 -2.892 -0.663 1.004
H15 -0.286 0.838 1.900
H16 1.247 0.219 -0.715
H17 4.001 2.634 0.469
H18 3.679 0.963 1.022
H19 3.474 1.404 -0.707
H20 -1.115 -2.638 -0.151
H21 0.373 -1.829 -0.560
H22 -1.096 0.877 -1.178
H23 -2.225 -1.412 -3.323

O=[N+]([O-])c1ccc(/C=C/CCCl)cc1

atom x y z
O1 1.948 4.575 1.667
N2 1.914 3.558 2.345
O3 2.344 3.468 3.486
C4 1.314 2.362 1.748
C5 0.827 2.430 0.450
C6 0.262 1.297 -0.110
C7 0.173 0.103 0.616
C8 -0.432 -1.115 0.068
C9 -1.150 -1.199 -1.057
C10 -1.736 -2.475 -1.569
C11 -1.193 -2.873 -2.932
Cl12 -1.633 -1.673 -4.184
C13 0.688 0.072 1.916
C14 1.259 1.197 2.494
H15 0.903 3.356 -0.099
H16 -0.103 1.342 -1.125
H17 -0.289 -2.014 0.661
H18 -1.330 -0.316 -1.658
H19 -2.822 -2.386 -1.645
H20 -1.518 -3.288 -0.873
H21 -1.607 -3.822 -3.258
H22 -0.109 -2.931 -2.926
H23 0.635 -0.847 2.485
H24 1.654 1.183 3.496